Electron affinities of radicals, computed (gas phase, 298.15 K, ±0.02 eV)

radical: anion | electron affinity (eV)
[CH2]C(=O)NCCCCCC=C: C=CCCCCCNC([CH2-])=O | 1.677
Cc1coc(CC[O])n1: Cc1coc(CC[O-])n1 | 2.091
[CH2]C(=O)Nc1cc(Cc2ccccc2)no1: [CH2-]C(=O)Nc1cc(Cc2ccccc2)no1 | 2.277
N#Cc1ccc(C2[N]C2C(F)F)cc1: N#Cc1ccc(C2[N-]C2C(F)F)cc1 | 2.290
C=CCCCCC[N]C(C)=O: C=CCCCCC[N-]C(C)=O | 2.764
COC1=CN=N[N]1: COc1cnn[n-]1 | 2.917
CC(=O)[N]c1cc(Cc2ccccc2)no1: CC(=O)[N-]c1cc(Cc2ccccc2)no1 | 3.113